**Calculated bond dissociation enthalpy by substituent (isolated molecules, 298.15 K, from a machine-learned potential, ±0.5 kcal/mol)**

substituent	molecule	product	bond dissociation enthalpy (kcal/mol)
carboxy	O=CCCCCCC(=O)O	[CH2]C=O + [CH2]CCCC(=O)O	82.2
dimethylamino	CN(C)CCCCCC=O	[CH2]CCCN(C)C + [CH2]C=O	82.3
methoxy	COCCCCCC=O	[CH2]CCCOC + [CH2]C=O	82.4
isopropyl	CC(C)CCCCCC=O	[CH2]CCCC(C)C + [CH2]C=O	82.5
cyano	N#CCCCCCC=O	[CH2]CCCC#N + [CH2]C=O	82.5
acetoxy	CC(=O)OCCCCCC=O	[CH2]CCCOC(C)=O + [CH2]C=O	82.6
fluoro	O=CCCCCCF	[CH2]C=O + [CH2]CCCF	82.7
formyl	O=CCCCCCC=O	[CH2]C=O + [CH2]CCCC=O	83.1

substituent	molecule	product	bond dissociation enthalpy (kcal/mol)
methylsulfinyl	CS(=O)CCS	CS(=O)C[CH]S + [H]	91.5
methylsulfonyl	CS(=O)(=O)CCS	CS(=O)(=O)C[CH]S + [H]	92.4
amino	NCCS	NC[CH]S + [H]	93.1
vinyl	C=CCCS	C=CC[CH]S + [H]	93.6
methoxy	COCCS	COC[CH]S + [H]	93.6
fluoromethyl	FCCCS	FCC[CH]S + [H]	94.3
carboxy	O=C(O)CCS	O=C(O)C[CH]S + [H]	95.4
acetyl	CC(=O)CCS	CC(=O)C[CH]S + [H]	95.4